Relaxed molecules: computed positions (Å); atoms in no particular order

atom x y z
C1 2.501 1.385 -0.311
C2 0.021 0.278 3.128
C3 -2.079 -0.463 0.196
H4 -4.728 -0.723 -2.315
C5 2.789 0.285 -1.119
C6 2.071 -0.903 -0.967
H7 3.058 2.302 -0.436
H8 -0.735 0.221 3.898
C9 -3.765 -0.406 -1.925
H10 2.308 -1.754 -1.590
H11 0.515 -1.903 0.108
C12 0.769 0.112 0.802
H13 -1.412 -0.303 -0.643
C14 3.823 0.377 -2.109
C15 -0.284 0.019 1.845
H16 1.262 2.145 1.265
H17 -2.976 -0.880 -2.503
H18 -2.348 -0.476 2.276
H19 1.028 0.534 3.424
S20 -3.703 -0.949 -0.208
C21 -1.647 -0.335 1.461
H22 -3.687 0.675 -1.994
N23 4.657 0.453 -2.909
C24 1.067 -0.982 -0.015
C25 1.496 1.292 0.642

SMILES: C=C(/C=C/SC)c1ccc(C#N)cc1

atom x y z
H1 1.954 -3.148 -0.762
C2 1.266 1.352 0.235
C3 -1.744 -0.485 -1.574
H4 1.510 -2.793 0.930
C5 1.587 -1.083 -0.373
O6 2.255 -0.715 -1.314
C7 -1.214 -0.422 -0.492
H8 0.277 -2.764 -0.327
C9 0.852 2.277 1.373
H10 -0.999 2.654 2.541
C11 0.991 -0.093 0.615
H12 -0.673 -1.267 1.332
H13 -1.712 -1.003 -3.614
C14 -0.524 -0.322 0.801
H15 1.458 -0.303 1.586
H16 0.697 1.587 -0.666
C17 -2.381 -0.551 -2.886
H18 0.850 3.315 1.034
C19 1.325 -2.546 -0.115
H20 -2.123 0.597 2.026
C21 -1.127 0.779 1.642
H22 1.586 2.228 2.183
C23 -0.503 1.926 1.910
H24 -3.292 -1.143 -2.844
H25 2.318 1.479 -0.012
H26 -2.640 0.447 -3.236

SMILES: CC#C[C@@H]1C=CCC[C@@H]1C(C)=O

atom x y z
C1 -1.142 0.765 2.501
C2 -2.024 1.756 2.619
H3 -3.498 -0.581 2.151
H4 0.982 -1.597 2.067
H5 -1.180 -1.358 2.584
H6 4.012 0.887 -0.234
C7 2.522 2.287 -4.339
C8 3.382 1.579 -2.153
H9 -3.020 -0.041 0.546
H10 0.539 0.615 -3.735
C11 2.393 1.515 -3.139
H12 -2.763 -2.911 1.545
N13 -0.412 -0.784 0.762
C14 1.286 0.686 -2.959
H15 -3.042 1.668 2.267
C16 -2.804 -0.771 1.331
H17 2.957 -1.020 0.940
N18 2.626 2.913 -5.309
C19 -3.062 -2.170 0.793
H20 -1.741 2.693 3.074
H21 -0.483 -0.050 0.067
H22 0.324 -0.735 -1.697
C23 0.899 -1.047 1.137
H24 4.244 2.211 -2.302
H25 -1.491 -2.191 -0.304
C26 2.125 0.018 -0.780
C27 2.026 -0.730 0.473
C28 3.246 0.833 -0.996
C29 1.160 -0.056 -1.793
H30 -4.127 -2.301 0.611
C31 -1.387 -0.572 1.851
O32 -2.416 -2.425 -0.441
H33 -0.130 0.912 2.863

SMILES: C=C[C@@H](CCO)N/C=C\c1ccc(C#N)cc1

atom x y z
C1 0.434 -1.113 -2.911
C2 -1.317 0.164 0.980
C3 -1.304 0.674 2.234
C4 -0.131 -0.723 -1.703
H5 3.656 -0.259 -2.285
O6 -0.061 1.039 2.587
C7 2.024 0.001 -0.911
C8 1.797 -0.940 -3.103
H9 -2.808 1.483 4.890
O10 -2.019 1.404 4.340
O11 -3.549 0.551 2.926
C12 2.597 -0.385 -2.112
Cl13 2.511 -1.423 -4.601
H14 -0.171 -1.546 -3.691
H15 -1.193 -0.860 -1.554
H16 2.634 0.434 -0.132
H17 -2.171 -0.204 0.446
C18 -2.415 0.861 3.183
C19 0.652 -0.165 -0.695
C20 0.046 0.243 0.578
N21 0.788 0.763 1.534

SMILES: O=C(O)c1cc(-c2ccc(Cl)cc2)no1